Bond lengths and angles, computed (isolated molecules, atoms numbered as in the SMILES, hydrogens last)

COC(=O)N1C[C@H](C(=O)O)CC1=O:

| bond | length (Å) |
| --- | --- |
| C1-O2 | 1.434 |
| O2-C3 | 1.325 |
| C3=O4 | 1.207 |
| C3-N5 | 1.388 |
| N5-C6 | 1.458 |
| C6-C7 | 1.538 |
| C7-C8 | 1.504 |
| C8=O9 | 1.201 |
| C8-O10 | 1.347 |
| C7-C11 | 1.518 |
| C11-C12 | 1.516 |
| C12=O13 | 1.200 |
| C12-N5 | 1.405 |
| C1-H14 | 1.083 |
| C1-H15 | 1.086 |
| C1-H16 | 1.086 |
| C6-H17 | 1.085 |
| C6-H18 | 1.092 |
| C7-H19 | 1.090 |
| O10-H20 | 0.966 |
| C11-H21 | 1.085 |
| C11-H22 | 1.091 |

| angle | value (degrees) |
| --- | --- |
| C1-O2-C3 | 113.8 |
| O2-C3-O4 | 125.6 |
| O2-C3-N5 | 112.7 |
| O4-C3-N5 | 121.7 |
| C3-N5-C6 | 117.7 |
| C3-N5-C12 | 128.9 |
| C6-N5-C12 | 112.9 |
| N5-C6-C7 | 102.6 |
| C6-C7-C8 | 110.9 |
| C6-C7-C11 | 103.8 |
| C8-C7-C11 | 114.3 |
| C7-C8-O9 | 125.9 |
| C7-C8-O10 | 110.9 |
| O9-C8-O10 | 123.1 |

COC(=O)N1C[C@H](C=O)CC1=O:

| bond | length (Å) |
| --- | --- |
| C1-O2 | 1.433 |
| O2-C3 | 1.325 |
| C3=O4 | 1.208 |
| C3-N5 | 1.388 |
| N5-C6 | 1.458 |
| C6-C7 | 1.534 |
| C7-C8 | 1.514 |
| C8=O9 | 1.204 |
| C7-C10 | 1.519 |
| C10-C11 | 1.518 |
| C11=O12 | 1.199 |
| C11-N5 | 1.407 |
| C1-H13 | 1.086 |
| C1-H14 | 1.086 |
| C1-H15 | 1.083 |
| C6-H16 | 1.088 |
| C6-H17 | 1.090 |
| C7-H18 | 1.091 |
| C8-H19 | 1.106 |
| C10-H20 | 1.086 |
| C10-H21 | 1.090 |

| angle | value (degrees) |
| --- | --- |
| C1-O2-C3 | 113.8 |
| O2-C3-O4 | 125.6 |
| O2-C3-N5 | 112.7 |
| O4-C3-N5 | 121.6 |
| C3-N5-C6 | 117.7 |
| C3-N5-C11 | 128.7 |
| C6-N5-C11 | 112.9 |
| N5-C6-C7 | 102.9 |
| C6-C7-C8 | 109.5 |
| C6-C7-C10 | 104.3 |
| C8-C7-C10 | 112.4 |
| C7-C8-O9 | 124.6 |
| C7-C10-C11 | 105.0 |
| C10-C11-O12 | 126.6 |